A relaxed molecule: calculated positions (Å); atoms in the order of the SMILES, hydrogens last

24
C10H11F2N
N -0.511 -2.005 3.441
C -0.571 -1.240 2.275
C -0.091 0.073 2.261
C -0.092 0.810 1.088
C -0.565 0.267 -0.108
C -0.584 1.081 -1.359
C -0.251 0.457 -2.681
C 0.693 1.453 -2.073
C 1.992 0.958 -1.551
F 2.516 1.853 -0.666
F 2.900 0.845 -2.561
C -1.041 -1.042 -0.086
C -1.045 -1.790 1.085
H -0.523 -1.466 4.291
H -1.180 -2.756 3.477
H 0.295 0.509 3.173
H 0.297 1.820 1.095
H -1.339 1.857 -1.387
H -0.805 0.756 -3.557
H 0.062 -0.577 -2.670
H 0.755 2.438 -2.515
H 1.922 -0.007 -1.050
H -1.420 -1.485 -0.998
H -1.416 -2.807 1.076

Bonds of each atom but hydrogen, with their lengths:
N1: C2 1.396, H14 1.007, H15 1.006
C2: N1 1.396, C3 1.398, C13 1.394
C3: C2 1.398, C4 1.385, H16 1.082
C4: C3 1.385, C5 1.396, H17 1.082
C5: C4 1.396, C6 1.493, C12 1.393
C6: C5 1.493, C7 1.499, C8 1.510, H18 1.083
C7: C6 1.499, C8 1.501, H19 1.079, H20 1.080
C8: C6 1.510, C7 1.501, C9 1.485, H21 1.081
C9: C8 1.485, F10 1.363, F11 1.363, H22 1.090
F10: C9 1.363
F11: C9 1.363
C12: C5 1.393, C13 1.390, H23 1.082
C13: C2 1.394, C12 1.390, H24 1.083

Aromatic bonds: C2:C3, C2:C13, C3:C4, C4:C5, C5:C12, C12:C13

SMILES: Nc1ccc([C@@H]2C[C@@H]2C(F)F)cc1